# Geometry, computed (gas phase, Å, at the energy minimum)

18
C5H11NO
H 1.0240 -0.2512 -1.1924
C 0.3783 1.8057 -1.1404
C 1.6289 0.5998 0.6815
H 2.5819 0.9696 0.3063
H -1.8326 -1.9917 1.7486
H -2.7700 -1.6887 0.4805
H 1.2522 1.3073 1.4196
H 1.8092 -0.3524 1.1805
C -0.6573 -0.1115 0.1006
N -1.9308 -2.1813 0.7596
H -0.8624 -1.8956 -1.0085
H -0.3060 1.7076 -1.9820
C -0.8017 -1.6235 0.0497
H 1.3151 2.2245 -1.5056
C 0.6259 0.4644 -0.4678
H 0.1259 -2.0728 0.4118
H -0.0629 2.5016 -0.4296
O -1.5179 0.5882 0.5876
SMILES: CC(C)C(=O)CN